# Enthalpies of homolysis (computed, gas phase, 298.15 K, ±0.4 kcal/mol)

## NC(=O)NC(=O)NC1CO1

| bond | radicals formed | enthalpy of homolysis (kcal/mol) |
| --- | --- | --- |
| C-N | NC(=O)N[C]=O + [NH]C1CO1 | 93.5 |
| C-N | [NH2] (amino radical) + O=[C]NC(=O)NC1CO1 | 100.1 |
| C-N | [NH]C(=O)NC(N)=O + [CH]1CO1 | 101.1 |
| C-N | N[C]=O + [NH]C(=O)NC1CO1 | 101.2 |
| C-H | NC(=O)NC(=O)N[C]1CO1 + [H] (hydrogen atom) | 101.9 |
| C-N | [NH]C(N)=O + O=[C]NC1CO1 | 102.2 |
| C-H | NC(=O)NC(=O)NC1[CH]O1 + [H] (hydrogen atom) | 102.6 |
| N-H | NC(=O)NC(=O)[N]C1CO1 + [H] (hydrogen atom) | 102.8 |
| N-H | [NH]C(=O)NC(=O)NC1CO1 + [H] (hydrogen atom) | 110.4 |
| N-H | NC(=O)[N]C(=O)NC1CO1 + [H] (hydrogen atom) | 112.8 |

## NC(=O)NC(F)F

| bond | radicals formed | enthalpy of homolysis (kcal/mol) |
| --- | --- | --- |
| C-N | N[C]=O + [NH]C(F)F | 97.3 |
| C-N | [NH2] (amino radical) + O=[C]NC(F)F | 98.9 |
| C-N | [NH]C(N)=O + F[CH]F | 100.9 |
| C-H | NC(=O)N[C](F)F + [H] (hydrogen atom) | 102.1 |
| N-H | NC(=O)[N]C(F)F + [H] (hydrogen atom) | 109.1 |
| N-H | [NH]C(=O)NC(F)F + [H] (hydrogen atom) | 109.8 |
| C-F | NC(=O)N[CH]F + [F] (fluorine atom) | 120.1 |

## NC(=O)NC(N)=O

| bond | radicals formed | enthalpy of homolysis (kcal/mol) |
| --- | --- | --- |
| C-N | [NH2] (amino radical) + NC(=O)N[C]=O | 99.6 |
| C-N | N[C]=O + [NH]C(N)=O | 101.2 |
| N-H | [NH]C(=O)NC(N)=O + [H] (hydrogen atom) | 110.1 |
| N-H | NC(=O)[N]C(N)=O + [H] (hydrogen atom) | 112.4 |

## NC(=O)NC1CC1

| bond | radicals formed | enthalpy of homolysis (kcal/mol) |
| --- | --- | --- |
| C-N | N[C]=O + [NH]C1CC1 | 89.7 |
| N-H | NC(=O)[N]C1CC1 + [H] (hydrogen atom) | 97.0 |
| C-N | [NH2] (amino radical) + O=[C]NC1CC1 | 97.7 |
| C-H | NC(=O)N[C]1CC1 + [H] (hydrogen atom) | 100.3 |
| C-N | [NH]C(N)=O + [CH]1CC1 | 101.2 |
| N-H | [NH]C(=O)NC1CC1 + [H] (hydrogen atom) | 108.7 |
| C-H | NC(=O)NC1[CH]C1 + [H] (hydrogen atom) | 109.8 |